Calculated enthalpies of isomers (isolated molecules, 298.15 K)

C11H20BrFN2O (±0.011 eV):

| isomer | enthalpy above the lowest of these (eV) |
| --- | --- |
| CC(C)[C@]1(F)CCO[C@@H](Br)[C@H]2NCNC[C@H]21 | 0.000 |
| CC(C)[C@]1(F)CCO[C@@H](Br)[C@H]2NCNC[C@@H]21 | 0.052 |
| CC(C)[C@]1(F)CCO[C@H](Br)[C@H]2NCNC[C@@H]21 | 0.119 |
| CC(C)[C@]1(F)CCO[C@H](Br)[C@H]2NCNC[C@H]21 | 0.180 |

C12H18 (±0.01 eV):

| isomer | enthalpy above the lowest of these (eV) |
| --- | --- |
| C=CC[C@H]1CCC=C[C@@H]1C(=C)C | 0.000 |
| C=CC[C@H]1CCC=C[C@H]1C(=C)C | 0.092 |

C16H14F2N4 (±0.04 eV):

| isomer | enthalpy above the lowest of these (eV) |
| --- | --- |
| CC(F)(F)[C@H](Cc1ccccc1)c1ccc2nncnc2n1 | 0.000 |
| Cc1cc(CNc2ncccc2C(F)F)c2ccnnc2c1 | 0.154 |

C10H17F3O2S2 (±0.012 eV):

| isomer | enthalpy above the lowest of these (eV) |
| --- | --- |
| CC(C)([C@H]1CSC[C@@H](C(F)(F)F)C1)S(C)(=O)=O | 0.000 |
| CC(C)([C@H]1CSC[C@H](C(F)(F)F)C1)S(C)(=O)=O | 0.116 |

C9H16ClN (±0.009 eV):

| isomer | enthalpy above the lowest of these (eV) |
| --- | --- |
| CN(/C=C/CCl)CC1CCC1 | 0.000 |
| CN(/C=C\CCl)CC1CCC1 | 0.174 |

C6H11NO3 (±0.009 eV):

| isomer | enthalpy above the lowest of these (eV) |
| --- | --- |
| CN(C)[C@H]1C[C@@H](O)C(=O)O1 | 0.000 |
| CN(C)[C@H]1C[C@H](O)C(=O)O1 | 0.011 |